Computed conformers (isolated molecules, atoms numbered as in the SMILES, hydrogens last, machine-learned potential, ±0.004 eV)

**CC(C)(C)COC(=O)c1cccc(S)c1**

{"conformer": "1", "shape": "C1-C2-C5-O6 61°; C2-C5-O6-C7 -180°; C5-O6-C7-O8 1°; O6-C7-C9-C10 0°; C12-C13-S14-H30 -179°", "delta_e_ev": 0.000}
{"conformer": "2", "shape": "C1-C2-C5-O6 180°; C2-C5-O6-C7 176°; C5-O6-C7-O8 0°; O6-C7-C9-C10 178°; C12-C13-S14-H30 180°", "delta_e_ev": 0.006}
{"conformer": "3", "shape": "C1-C2-C5-O6 60°; C2-C5-O6-C7 -179°; C5-O6-C7-O8 -1°; O6-C7-C9-C10 -179°; C12-C13-S14-H30 2°", "delta_e_ev": 0.008}
{"conformer": "4", "shape": "C1-C2-C5-O6 62°; C2-C5-O6-C7 -180°; C5-O6-C7-O8 0°; O6-C7-C9-C10 2°; C12-C13-S14-H30 0°", "delta_e_ev": 0.012}
{"conformer": "5", "shape": "C1-C2-C5-O6 179°; C2-C5-O6-C7 105°; C5-O6-C7-O8 2°; O6-C7-C9-C10 2°; C12-C13-S14-H30 -180°", "delta_e_ev": 0.013}

**CC(C)(C)c1cccc(C(=O)OCC2CC2)c1**

{"conformer": "1", "shape": "C1-C2-C5-C6 -179°; C8-C9-C10-O11 -177°; C9-C10-O12-C13 -177°; C10-O12-C13-C14 93°; O12-C13-C14-C15 -156°", "delta_e_ev": 0.000}
{"conformer": "2", "shape": "C1-C2-C5-C6 -1°; C8-C9-C10-O11 175°; C9-C10-O12-C13 178°; C10-O12-C13-C14 -79°; O12-C13-C14-C15 -76°", "delta_e_ev": 0.001}
{"conformer": "3", "shape": "C1-C2-C5-C6 -180°; C8-C9-C10-O11 4°; C9-C10-O12-C13 -177°; C10-O12-C13-C14 94°; O12-C13-C14-C15 -85°", "delta_e_ev": 0.005}
{"conformer": "4", "shape": "C1-C2-C5-C6 59°; C8-C9-C10-O11 178°; C9-C10-O12-C13 -180°; C10-O12-C13-C14 179°; O12-C13-C14-C15 81°", "delta_e_ev": 0.005}
{"conformer": "5", "shape": "C1-C2-C5-C6 -179°; C8-C9-C10-O11 -2°; C9-C10-O12-C13 -180°; C10-O12-C13-C14 180°; O12-C13-C14-C15 152°", "delta_e_ev": 0.008}

**CC(C)(C)c1cccc(C(=O)OCCN)c1**

{"conformer": "1", "shape": "C1-C2-C5-C6 0°; C8-C9-C10-O11 -178°; C9-C10-O12-C13 180°; C10-O12-C13-C14 -176°; O12-C13-C14-N15 62°", "delta_e_ev": 0.000}
{"conformer": "2", "shape": "C1-C2-C5-C6 -2°; C8-C9-C10-O11 180°; C9-C10-O12-C13 179°; C10-O12-C13-C14 180°; O12-C13-C14-N15 65°", "delta_e_ev": 0.001}
{"conformer": "3", "shape": "C1-C2-C5-C6 0°; C8-C9-C10-O11 -3°; C9-C10-O12-C13 -179°; C10-O12-C13-C14 172°; O12-C13-C14-N15 -63°", "delta_e_ev": 0.004}
{"conformer": "4", "shape": "C1-C2-C5-C6 61°; C8-C9-C10-O11 -178°; C9-C10-O12-C13 179°; C10-O12-C13-C14 -84°; O12-C13-C14-N15 -61°", "delta_e_ev": 0.004}
{"conformer": "5", "shape": "C1-C2-C5-C6 60°; C8-C9-C10-O11 -1°; C9-C10-O12-C13 -179°; C10-O12-C13-C14 84°; O12-C13-C14-N15 59°", "delta_e_ev": 0.018}

**CC(C)(C)c1cccc(C(=O)OCN)c1**

{"conformer": "1", "shape": "C1-C2-C5-C6 179°; C8-C9-C10-O11 179°; C9-C10-O12-C13 -180°; C10-O12-C13-N14 -72°; O12-C13-N14-H30 65°", "delta_e_ev": 0.000}
{"conformer": "2", "shape": "C1-C2-C5-C6 1°; C8-C9-C10-O11 1°; C9-C10-O12-C13 -180°; C10-O12-C13-N14 73°; O12-C13-N14-H30 59°", "delta_e_ev": 0.005}
{"conformer": "3", "shape": "C1-C2-C5-C6 0°; C8-C9-C10-O11 179°; C9-C10-O12-C13 180°; C10-O12-C13-N14 179°; O12-C13-N14-H30 61°", "delta_e_ev": 0.070}
{"conformer": "4", "shape": "C1-C2-C5-C6 179°; C8-C9-C10-O11 178°; C9-C10-O12-C13 -180°; C10-O12-C13-N14 178°; O12-C13-N14-H30 61°", "delta_e_ev": 0.071}
{"conformer": "5", "shape": "C1-C2-C5-C6 120°; C8-C9-C10-O11 1°; C9-C10-O12-C13 -180°; C10-O12-C13-N14 -179°; O12-C13-N14-H30 61°", "delta_e_ev": 0.076}

**CC(C)(C)c1cccc(C(=O)OCO)c1**

{"conformer": "1", "shape": "C1-C2-C5-C6 0°; C8-C9-C10-O11 177°; C9-C10-O12-C13 -179°; C10-O12-C13-O14 -68°; O12-C13-O14-H30 73°; hydrogen bond O14-H···O11 2.20 Å", "delta_e_ev": 0.000}
{"conformer": "2", "shape": "C1-C2-C5-C6 0°; C8-C9-C10-O11 4°; C9-C10-O12-C13 179°; C10-O12-C13-O14 68°; O12-C13-O14-H30 -73°; hydrogen bond O14-H···O11 2.20 Å", "delta_e_ev": 0.004}
{"conformer": "3", "shape": "C1-C2-C5-C6 0°; C8-C9-C10-O11 176°; C9-C10-O12-C13 180°; C10-O12-C13-O14 180°; O12-C13-O14-H30 -70°", "delta_e_ev": 0.159}
{"conformer": "4", "shape": "C1-C2-C5-C6 -59°; C8-C9-C10-O11 -176°; C9-C10-O12-C13 180°; C10-O12-C13-O14 -180°; O12-C13-O14-H30 70°", "delta_e_ev": 0.159}
{"conformer": "5", "shape": "C1-C2-C5-C6 -180°; C8-C9-C10-O11 -3°; C9-C10-O12-C13 -180°; C10-O12-C13-O14 178°; O12-C13-O14-H30 -70°", "delta_e_ev": 0.164}

**CC(C)COC(=O)c1cccc(C2CC2)c1**

{"conformer": "1", "shape": "C1-C2-C4-O5 57°; C2-C4-O5-C6 84°; C4-O5-C6-O7 1°; O5-C6-C8-C9 2°; C11-C12-C13-C14 145°", "delta_e_ev": 0.000}
{"conformer": "2", "shape": "C1-C2-C4-O5 179°; C2-C4-O5-C6 -84°; C4-O5-C6-O7 -2°; O5-C6-C8-C9 -2°; C11-C12-C13-C14 35°", "delta_e_ev": 0.009}
{"conformer": "3", "shape": "C1-C2-C4-O5 180°; C2-C4-O5-C6 -84°; C4-O5-C6-O7 -2°; O5-C6-C8-C9 178°; C11-C12-C13-C14 35°", "delta_e_ev": 0.012}
{"conformer": "4", "shape": "C1-C2-C4-O5 62°; C2-C4-O5-C6 -178°; C4-O5-C6-O7 0°; O5-C6-C8-C9 -180°; C11-C12-C13-C14 -33°", "delta_e_ev": 0.013}
{"conformer": "5", "shape": "C1-C2-C4-O5 -62°; C2-C4-O5-C6 -180°; C4-O5-C6-O7 0°; O5-C6-C8-C9 -180°; C11-C12-C13-C14 145°", "delta_e_ev": 0.014}